Isomers (computed, isolated molecules, 298.15 K):

C10H9ClF2O (±0.2 kcal/mol)

| isomer | ΔH relative to the lowest isomer listed (kcal/mol) |
| --- | --- |
| O/C(=C\c1ccc(Cl)cc1)CC(F)F | 0.0 |
| O/C(=C/c1ccc(Cl)cc1)CC(F)F | 1.5 |

C13H23NO2S (±0.7 kcal/mol)

| isomer | ΔH relative to the lowest isomer listed (kcal/mol) |
| --- | --- |
| CC(=O)N[C@]12C[C@H](C)CCS[C@@H]1[C@@H](C)C[C@H]2O | 0.0 |
| O=S(=O)([C@H]1CCCN1)[C@@]12CCCC[C@@H]1CCC2 | 23.9 |
| C=CC[C@H](SC)[C@H]1[C@H](C)CNC[C@@H]1C(=O)OC | 32.6 |
| COC(=O)[C@]12CCN(C(C)(C)C)[C@H]1C[C@H](C)S2 | 13.8 |
| CS[C@]12C[C@H](C(C)C)CO[C@@]1(C=O)C[C@@H](C)N2 | 31.2 |
| O=S(=O)([C@H]1CC[C@H]2CC[C@H]2C1)[C@H]1CCCCN1 | 40.6 |
| CC[C@]1(C(=O)[C@H]2OCC[C@@H]2C)CCCNCS1 | 36.5 |
| O=C(OC1CCCCC1)[C@H]1CCCCSCN1 | 15.0 |

C16H29NO (±0.3 kcal/mol)

| isomer | ΔH relative to the lowest isomer listed (kcal/mol) |
| --- | --- |
| C=C[C@H](CC)[C@H](C)[C@H]1[C@H]2CCC[C@@H]2CCN[C@H]1O | 6.4 |
| C=C[C@H](CC)[C@H](C)[C@H]1[C@@H]2CCC[C@H]2CCN[C@@H]1O | 2.0 |
| C=C[C@H](CC)[C@H](C)[C@H]1[C@H]2CCC[C@H]2CCN[C@@H]1O | 4.7 |
| C=C[C@H](CC)[C@@H](C)[C@H]1[C@@H]2CCC[C@H]2CCN[C@H]1O | 0.0 |

C17H30N2O3 (±0.3 kcal/mol)

| isomer | ΔH relative to the lowest isomer listed (kcal/mol) |
| --- | --- |
| CC(=O)C[C@H](C1CCC1)[C@H]1C[C@H](/C=N\O)[C@H](O)N(C(C)C)C1 | 4.7 |
| CC(=O)C[C@H](C1CCC1)[C@H]1C[C@@H](/C=N/O)[C@H](O)N(C(C)C)C1 | 0.0 |
| CC(=O)C[C@H](C1CCC1)[C@H]1C[C@@H](/C=N\O)[C@@H](O)N(C(C)C)C1 | 2.8 |
| CC(=O)C[C@H](C1CCC1)[C@H]1C[C@H](/C=N\O)[C@@H](O)N(C(C)C)C1 | 1.3 |

C8H13NS (±0.2 kcal/mol)

| isomer | ΔH relative to the lowest isomer listed (kcal/mol) |
| --- | --- |
| CC#C/C=C/N(C)CSC | 0.0 |
| CC#C/C=C\N(C)CSC | 1.6 |

C17H15ClN2O2 (±0.3 kcal/mol)

| isomer | ΔH relative to the lowest isomer listed (kcal/mol) |
| --- | --- |
| C[C@H](Oc1ccccc1Cl)[C@@H](O)c1nncc2ccccc12 | 0.0 |
| C[C@H](Oc1ccccc1Cl)[C@H](O)c1nncc2ccccc12 | 0.2 |

C7H12FN3O4 (±0.2 kcal/mol)

| isomer | ΔH relative to the lowest isomer listed (kcal/mol) |
| --- | --- |
| COC(=O)O/N=C\[C@H]1NCC[C@@](O)(F)N1 | 1.5 |
| COC(=O)O/N=C\[C@H]1NCC[C@](O)(F)N1 | 1.5 |
| COC(=O)O/N=C/[C@H]1NCC[C@](O)(F)N1 | 0.2 |
| COC(=O)O/N=C/[C@H]1NCC[C@@](O)(F)N1 | 0.0 |

C5H9F2NO (±0.4 kcal/mol)

| isomer | ΔH relative to the lowest isomer listed (kcal/mol) |
| --- | --- |
| CN(C)[C@H]1O[C@@H]1C(F)F | 28.8 |
| OCC[C@H]1N[C@@H]1C(F)F | 18.8 |
| COCC(=N)CC(F)F | 10.3 |
| N=C(CCO)CC(F)F | 0.0 |